Effects of one substituent, calculated (isolated molecules, 298.15 K, machine-learned potential, ±0.02 eV)

Bond dissociation enthalpy:

| substituent | molecule | product | bond dissociation enthalpy (eV) |
| --- | --- | --- | --- |
| cyano | N#CC(N)CC(N)=O | N#C[C](N)CC(N)=O + [H] | 3.528 |
| chloromethyl | NC(=O)CC(N)CCl | N[C](CCl)CC(N)=O + [H] | 3.840 |
| allyl | C=CCC(N)CC(N)=O | C=CC[C](N)CC(N)=O + [H] | 3.953 |
| 2-oxopropyl | CC(=O)CC(N)CC(N)=O | CC(=O)C[C](N)CC(N)=O + [H] | 3.954 |
| carboxymethyl | NC(=O)CC(N)CC(=O)O | N[C](CC(N)=O)CC(=O)O + [H] | 3.972 |
| H | NCCC(N)=O | N[CH]CC(N)=O + [H] | 4.005 |
| propargyl | C#CCC(N)CC(N)=O | C#CC[C](N)CC(N)=O + [H] | 4.006 |

| substituent | molecule | product | bond dissociation enthalpy (eV) |
| --- | --- | --- | --- |
| ethyl | CCc1cccc(N(C)C)n1 | CCc1[c]ccc(N(C)C)n1 + [H] | 4.950 |
| amino | CN(C)c1cccc(N)n1 | CN(C)c1cc[c]c(N)n1 + [H] | 4.962 |
| methylthio | CSc1cccc(N(C)C)n1 | CSc1[c]ccc(N(C)C)n1 + [H] | 4.985 |
| ethynyl | C#Cc1cccc(N(C)C)n1 | C#Cc1[c]ccc(N(C)C)n1 + [H] | 4.994 |
| methoxycarbonyl | COC(=O)c1cccc(N(C)C)n1 | COC(=O)c1[c]ccc(N(C)C)n1 + [H] | 5.020 |
| trifluoromethyl | CN(C)c1cccc(C(F)(F)F)n1 | CN(C)c1cc[c]c(C(F)(F)F)n1 + [H] | 5.020 |
| methoxy | COc1cccc(N(C)C)n1 | COc1[c]ccc(N(C)C)n1 + [H] | 5.030 |
| fluoro | CN(C)c1cccc(F)n1 | CN(C)c1cc[c]c(F)n1 + [H] | 5.049 |

Oxime formation with NO:

| substituent | molecule | product | reaction enthalpy (eV) |
| --- | --- | --- | --- |
| dimethylamino | CN(C)CC(=O)CCO | CN(C)CC(CCO)=NO + O | -0.538 |
| methoxycarbonyl | COC(=O)CC(=O)CCO | COC(=O)CC(CCO)=NO + O | -0.537 |
| difluoromethyl | O=C(CCO)CC(F)F | OCCC(CC(F)F)=NO + O | -0.494 |
| nitro | O=C(CCO)C[N+](=O)[O-] | O=[N+]([O-])CC(CCO)=NO + O | -0.493 |
| methylsulfonyl | CS(=O)(=O)CC(=O)CCO | CS(=O)(=O)CC(CCO)=NO + O | -0.480 |
| amino | NCC(=O)CCO | NCC(CCO)=NO + O | -0.468 |
| trimethylsilyl | C[Si](C)(C)CC(=O)CCO | C[Si](C)(C)CC(CCO)=NO + O | -0.419 |
| propynyl | CC#CCC(=O)CCO | CC#CCC(CCO)=NO + O | -0.413 |